**Calculated bond strengths (isolated molecules, 298.15 K, some bonds left out, from a machine-learned potential, ±1.9 kJ/mol)**

COc1ccc(N)o1:

bond: radicals formed; bond dissociation enthalpy (kJ/mol)
- C-H: COc1c[c]c(N)o1 + [H]; 502.1
- C-H: COc1[c]cc(N)o1 + [H]; 495.3
- C-N: COc1cc[c]o1 + [NH2]; 462.2
- C-O: C[O] + Nc1cc[c]o1; 452.8
- C-H: [CH2]Oc1ccc(N)o1 + [H]; 412.4
- N-H: COc1ccc([NH])o1 + [H]; 312.0
- C-O: [CH3] + Nc1ccc([O])o1; 153.7

NC1CNc2nnoc21:

- N-H: [NH]C1CNc2nnoc21 + [H]; 428.4
- C-H: NC1[CH]Nc2nnoc21 + [H]; 386.0
- C-H: N[C]1CNc2nnoc21 + [H]; 313.3
- C-N: [NH2] + [CH]1CNc2nnoc21; 274.9

CCC=NCC:

- C-H: [CH2]CC=NCC + [H]; 427.7
- C-H: [CH2]CN=CCC + [H]; 427.3
- C-H: CC[C]=NCC + [H]; 404.6
- C-C: [CH2]C + [CH]=NCC; 374.9
- C-H: C[CH]C=NCC + [H]; 365.0
- C-H: C[CH]N=CCC + [H]; 361.4
- C-C: [CH2]N=CCC + [CH3]; 330.7
- C-C: [CH3] + [CH2]C=NCC; 330.2
- C-N: CCC=[N] + [CH2]C; 313.5

CO[SiH2]C1CO1:

- O-Si: C[O] + [SiH2]C1CO1; 481.8
- C-H: CO[SiH2]C1[CH]O1 + [H]; 433.7
- C-H: [CH2]O[SiH2]C1CO1 + [H]; 406.1
- C-H: CO[SiH2][C]1CO1 + [H]; 402.8
- C-O: [CH3] + [O][SiH2]C1CO1; 395.8
- Si-H: CO[SiH]C1CO1 + [H]; 392.4
- C-Si: CO[SiH2] + [CH]1CO1; 383.4

ClC1CCSCC1:

- C-H: ClC1[CH]CSCC1 + [H]; 413.1
- C-H: Cl[C]1CCSCC1 + [H]; 404.3
- C-H: ClC1C[CH]SCC1 + [H]; 390.6
- C-Cl: [Cl] + [CH]1CCSCC1; 358.5

PCOc1ccccc1:

- C-H: PCOc1cc[c]cc1 + [H]; 475.7
- C-H: PCOc1c[c]ccc1 + [H]; 470.5
- C-H: PCOc1[c]cccc1 + [H]; 470.3
- C-O: [O]CP + [c]1ccccc1; 394.8
- C-H: P[CH]Oc1ccccc1 + [H]; 388.0
- P-H: [PH]COc1ccccc1 + [H]; 344.1
- C-P: [PH2] + [CH2]Oc1ccccc1; 278.7
- C-O: [CH2]P + [O]c1ccccc1; 252.8